# Isomers, computed (gas phase, 298.15 K)

## C6H10FNOS (±0.2 kcal/mol)

| isomer | ΔH relative to the lowest isomer listed (kcal/mol) |
| --- | --- |
| O/N=C/C1(F)CCSCC1 | 0.0 |
| O/N=C\C1(F)CCSCC1 | 1.3 |

## C8H16O3 (±0.2 kcal/mol)

| isomer | ΔH relative to the lowest isomer listed (kcal/mol) |
| --- | --- |
| C=C(C)[C@H](O)[C@@H](O)CCCO | 0.0 |
| C=C(C)[C@H](O)[C@H](O)CCCO | 1.0 |

## C7H12O2 (±0.4 kcal/mol)

| isomer | ΔH relative to the lowest isomer listed (kcal/mol) |
| --- | --- |
| C=CC[C@H](C=O)COC | 31.5 |
| O=C[C@H](CO)C1CCC1 | 24.2 |
| C=CC[C@H](C=O)CCO | 21.1 |
| CC[C@H](C=O)C[C@H]1CO1 | 30.4 |
| CCC[C@H](C=O)[C@H]1CO1 | 31.8 |
| O=C[C@H](CCO)C1CC1 | 26.8 |
| CC(=O)CC[C@H](C)C=O | 0.0 |
| C=C[C@H](C=O)CCOC | 30.8 |

## C13H11NO (±0.2 kcal/mol)

| isomer | ΔH relative to the lowest isomer listed (kcal/mol) |
| --- | --- |
| N#Cc1ccc([C@@H]2C=C[C@H](O)C=C2)cc1 | 0.3 |
| N#Cc1ccc([C@@H]2C=C[C@@H](O)C=C2)cc1 | 0.0 |